**Enthalpies of homolysis of C=Cc1oc(OC(=O)c2cccc3cn[nH]c23)nc1S, computed (gas phase, 298.15 K, some bonds left out, ±0.7 kcal/mol)**

{"bond": "C-C", "radicals_formed": "vinyl radical ([CH]=C) + O=C(Oc1nc(S)[c]o1)c1cccc2cn[nH]c12", "enthalpy_of_homolysis_kcal_per_mol": 129.8}
{"bond": "C-O", "radicals_formed": "C=Cc1o[c]nc1S + [O]C(=O)c1cccc2cn[nH]c12", "enthalpy_of_homolysis_kcal_per_mol": 107.8}
{"bond": "C-O", "radicals_formed": "C=Cc1oc([O])nc1S + O=[C]c1cccc2cn[nH]c12", "enthalpy_of_homolysis_kcal_per_mol": 54.1}
{"bond": "C-S", "radicals_formed": "C=Cc1[c]nc(OC(=O)c2cccc3cn[nH]c23)o1 + sulfanyl radical ([SH])", "enthalpy_of_homolysis_kcal_per_mol": 94.5}
{"bond": "C-H", "radicals_formed": "[CH]=Cc1oc(OC(=O)c2cccc3cn[nH]c23)nc1S + hydrogen atom ([H])", "enthalpy_of_homolysis_kcal_per_mol": 113.1}
{"bond": "C-H", "radicals_formed": "C=[C]c1oc(OC(=O)c2cccc3cn[nH]c23)nc1S + hydrogen atom ([H])", "enthalpy_of_homolysis_kcal_per_mol": 104.3}
{"bond": "C-H", "radicals_formed": "C=Cc1oc(OC(=O)c2[c]ccc3cn[nH]c23)nc1S + hydrogen atom ([H])", "enthalpy_of_homolysis_kcal_per_mol": 114.2}
{"bond": "C-H", "radicals_formed": "C=Cc1oc(OC(=O)c2c[c]cc3cn[nH]c23)nc1S + hydrogen atom ([H])", "enthalpy_of_homolysis_kcal_per_mol": 113.9}
{"bond": "C-H", "radicals_formed": "C=Cc1oc(OC(=O)c2cc[c]c3cn[nH]c23)nc1S + hydrogen atom ([H])", "enthalpy_of_homolysis_kcal_per_mol": 113.4}
{"bond": "C-H", "radicals_formed": "C=Cc1oc(OC(=O)c2cccc3[c]n[nH]c23)nc1S + hydrogen atom ([H])", "enthalpy_of_homolysis_kcal_per_mol": 117.5}
{"bond": "N-H", "radicals_formed": "C=Cc1oc(OC(=O)c2cccc3c2[N]N=C3)nc1S + hydrogen atom ([H])", "enthalpy_of_homolysis_kcal_per_mol": 107.5}
{"bond": "S-H", "radicals_formed": "C=Cc1oc(OC(=O)c2cccc3cn[nH]c23)nc1[S] + hydrogen atom ([H])", "enthalpy_of_homolysis_kcal_per_mol": 75.9}